**Cube of single atoms of C and F, C9F10, computed**

Start (Å):
C -0.04 -0.06 -0.04
C 1.28 0.07 0.01
C 2.70 0.05 0.15
F 2.97 1.08 0.02
F 2.96 2.53 0.06
C 1.80 3.00 -0.08
F 0.55 2.87 -0.00
F -0.06 1.99 0.09
F -0.02 0.00 2.11
F 2.03 -0.10 3.00
F 2.96 0.26 2.97
C 2.88 1.78 2.84
C 2.55 3.00 2.84
F 1.19 2.88 2.81
C 0.05 2.77 2.78
C 0.00 1.36 2.94
F 2.81 -0.01 1.45
F 2.87 2.91 1.50
C 0.00 2.82 1.39

Relaxed: C6F4, C2F2, CF2 and F2
Energy released: 1912 kcal/mol, ±2%

Heated to 2200 K, 1.5 ps at each temperature: C8F6, CF2 and F2

**Snake of single atoms of Na, Na12**

Start (Å):
Na -0.04 -0.03 0.04
Na 1.45 2.48 0.07
Na 3.79 3.76 0.00
Na 5.83 2.01 0.01
Na 7.44 -0.54 -0.04
Na 8.87 -2.75 -0.05
Na 11.28 -3.68 0.05
Na 13.25 -1.60 -0.11
Na 14.82 0.71 0.11
Na 16.38 2.99 0.07
Na 18.88 3.55 0.05
Na 20.68 1.25 -0.10

Relaxed: Na12
Energy released: 121 kcal/mol, ±2%

Heated to 2200 K, 1.5 ps at each temperature: Na9 and 3 Na